## Acidities (calculated, gas phase, 298.15 K, from a machine-learned potential, ±0.5 kcal/mol)

### O=C(F)Cc1cccs1

ion formed: atom; deprotonation enthalpy (kcal/mol)
O=C(F)[CH-]c1cccs1: C; 340.2

### C#CCCC(N)=O

C#CCCC([NH-])=O: N; 356.5
[C-]#CCCC(N)=O: C; 366.2
C#CC[CH-]C(N)=O: C; 370.6